Bond lengths and angles (calculated, isolated molecules, atoms numbered as in the SMILES, hydrogens last)

N[C@H]1CO[C@H]2C[C@H](C(=O)Nc3cnncn3)CS[C@@H]12

bond	length (Å)
N1-C2	1.452
C2-C3	1.531
C3-O4	1.427
O4-C5	1.425
C5-C6	1.512
C6-C7	1.524
C7-C8	1.514
C8=O9	1.213
C8-N10	1.380
N10-C11	1.384
C11:C12	1.408
C12:N13	1.323
N13:N14	1.336
N14:C15	1.325
C15:N16	1.336
C7-C17	1.530
C17-S18	1.803
S18-C19	1.814
C19-C2	1.530
C19-C5	1.526
N16:C11	1.322

angle	value (degrees)
N1-C2-C3	111.6
N1-C2-C19	113.8
C3-C2-C19	101.6
C2-C3-O4	106.7
C3-O4-C5	108.8
O4-C5-C6	109.6
O4-C5-C19	104.9
C6-C5-C19	118.1
C5-C6-C7	113.6
C6-C7-C8	109.4
C6-C7-C17	110.4
C8-C7-C17	108.2
C7-C8-O9	122.7
C7-C8-N10	114.2

N[C@H]1CO[C@H]2C[C@@H](C(=O)Nc3cnncn3)CS[C@@H]12

bond	length (Å)
N1-C2	1.443
C2-C3	1.524
C3-O4	1.431
O4-C5	1.438
C5-C6	1.515
C6-C7	1.544
C7-C8	1.522
C8=O9	1.214
C8-N10	1.377
N10-C11	1.381
C11:C12	1.410
C12:N13	1.322
N13:N14	1.337
N14:C15	1.325
C15:N16	1.335
C7-C17	1.535
C17-S18	1.806
S18-C19	1.815
C19-C2	1.546
C19-C5	1.523
N16:C11	1.324

angle	value (degrees)
N1-C2-C3	111.4
N1-C2-C19	119.6
C3-C2-C19	101.9
C2-C3-O4	106.5
C3-O4-C5	110.3
O4-C5-C6	109.8
O4-C5-C19	105.5
C6-C5-C19	116.3
C5-C6-C7	115.3
C6-C7-C8	113.6
C6-C7-C17	113.6
C8-C7-C17	108.5
C7-C8-O9	121.9
C7-C8-N10	114.3

N[C@H]1CO[C@@H]2C[C@H](C(=O)Nc3cnncn3)CS[C@H]12

bond	length (Å)
N1-C2	1.455
C2-C3	1.524
C3-O4	1.422
O4-C5	1.429
C5-C6	1.514
C6-C7	1.543
C7-C8	1.522
C8=O9	1.215
C8-N10	1.376
N10-C11	1.381
C11:C12	1.410
C12:N13	1.322
N13:N14	1.337
N14:C15	1.325
C15:N16	1.335
C7-C17	1.537
C17-S18	1.803
S18-C19	1.808
C19-C2	1.541
C19-C5	1.548
N16:C11	1.324

angle	value (degrees)
N1-C2-C3	112.3
N1-C2-C19	111.1
C3-C2-C19	102.6
C2-C3-O4	104.2
C3-O4-C5	105.8
O4-C5-C6	110.1
O4-C5-C19	105.1
C6-C5-C19	116.6
C5-C6-C7	116.6
C6-C7-C8	115.2
C6-C7-C17	113.2
C8-C7-C17	108.6
C7-C8-O9	121.4
C7-C8-N10	114.9